Computed positions (Å), relaxed molecules. Atoms in the order of the SMILES, hydrogens last

C[C@@H]1CCC=C1C=O:

atom x y z
C1 1.860 -0.070 -0.062
C2 0.480 -0.042 -0.717
C3 -0.165 1.360 -0.702
C4 -1.073 1.390 0.543
C5 -1.349 -0.066 0.785
C6 -0.513 -0.847 0.085
C7 -0.522 -2.307 0.154
O8 0.257 -3.018 -0.446
H9 2.569 0.520 -0.641
H10 1.812 0.347 0.946
H11 2.234 -1.090 0.007
H12 0.565 -0.433 -1.730
H13 -0.781 1.486 -1.592
H14 0.580 2.154 -0.700
H15 -1.981 1.972 0.389
H16 -0.568 1.820 1.412
H17 -2.102 -0.433 1.469
H18 -1.305 -2.746 0.799

Double bonds: C5=C6, C7=O8

CC(C)(C)C/C(=N/O)S(C)(=O)=O:

atom x y z
C1 0.696 1.221 -1.456
C2 0.486 1.503 0.030
C3 -0.040 2.926 0.203
C4 1.812 1.361 0.771
C5 -0.572 0.559 0.640
C6 -0.275 -0.907 0.504
N7 0.408 -1.472 1.425
O8 0.656 -2.823 1.202
S9 -0.893 -1.770 -0.963
C10 -1.830 -3.121 -0.327
O11 -1.823 -0.870 -1.581
O12 0.221 -2.276 -1.706
H13 1.401 1.943 -1.869
H14 -0.239 1.294 -2.010
H15 1.108 0.224 -1.624
H16 -0.984 3.060 -0.328
H17 -0.204 3.158 1.257
H18 0.677 3.646 -0.193
H19 1.691 1.565 1.836
H20 2.538 2.068 0.368
H21 2.225 0.358 0.666
H22 -0.653 0.772 1.706
H23 -1.537 0.757 0.174
H24 1.186 -3.061 1.966
H25 -1.170 -3.827 0.161
H26 -2.585 -2.731 0.351
H27 -2.304 -3.559 -1.204

Double bonds: C6=N7, S9=O11, S9=O12